**Bond lengths and angles, computed (isolated molecules, atoms numbered as in the SMILES, hydrogens last)**

**CC(C)[C@@H]1[C@@H](O[C@@H](C)Br)[C@](Br)(CS)S[C@H]2OCOC[C@@]21C(F)(F)F**

{"bond": "C1-C2", "length_angstrom": 1.534}
{"bond": "C2-C3", "length_angstrom": 1.528}
{"bond": "C2-C4", "length_angstrom": 1.550}
{"bond": "C4-C5", "length_angstrom": 1.554}
{"bond": "C5-O6", "length_angstrom": 1.427}
{"bond": "O6-C7", "length_angstrom": 1.380}
{"bond": "C7-C8", "length_angstrom": 1.504}
{"bond": "C7-Br9", "length_angstrom": 1.993}
{"bond": "C5-C10", "length_angstrom": 1.552}
{"bond": "C10-Br11", "length_angstrom": 1.976}
{"bond": "C10-C12", "length_angstrom": 1.531}
{"bond": "C12-S13", "length_angstrom": 1.814}
{"bond": "C10-S14", "length_angstrom": 1.814}
{"bond": "S14-C15", "length_angstrom": 1.798}
{"bond": "C15-O16", "length_angstrom": 1.403}
{"bond": "O16-C17", "length_angstrom": 1.407}
{"bond": "C17-O18", "length_angstrom": 1.394}
{"bond": "O18-C19", "length_angstrom": 1.416}
{"bond": "C19-C20", "length_angstrom": 1.543}
{"bond": "C20-C21", "length_angstrom": 1.553}
{"bond": "C21-F22", "length_angstrom": 1.327}
{"bond": "C21-F23", "length_angstrom": 1.345}
{"bond": "C21-F24", "length_angstrom": 1.336}
{"bond": "C20-C4", "length_angstrom": 1.579}
{"bond": "C20-C15", "length_angstrom": 1.546}
{"bond": "C1-H25", "length_angstrom": 1.088}
{"bond": "C1-H26", "length_angstrom": 1.091}
{"bond": "C1-H27", "length_angstrom": 1.091}
{"bond": "C2-H28", "length_angstrom": 1.090}
{"bond": "C3-H29", "length_angstrom": 1.089}
{"bond": "C3-H30", "length_angstrom": 1.087}
{"bond": "C3-H31", "length_angstrom": 1.090}
{"bond": "C4-H32", "length_angstrom": 1.090}
{"bond": "C5-H33", "length_angstrom": 1.094}
{"bond": "C7-H34", "length_angstrom": 1.084}
{"bond": "C8-H35", "length_angstrom": 1.090}
{"bond": "C8-H36", "length_angstrom": 1.087}
{"bond": "C8-H37", "length_angstrom": 1.086}
{"bond": "C12-H38", "length_angstrom": 1.088}
{"bond": "C12-H39", "length_angstrom": 1.087}
{"bond": "S13-H40", "length_angstrom": 1.339}
{"bond": "C15-H41", "length_angstrom": 1.097}
{"bond": "C17-H42", "length_angstrom": 1.100}
{"bond": "C17-H43", "length_angstrom": 1.084}
{"bond": "C19-H44", "length_angstrom": 1.083}
{"bond": "C19-H45", "length_angstrom": 1.094}

{"angle": "C1-C2-C3", "value_degrees": 110.1}
{"angle": "C1-C2-C4", "value_degrees": 117.5}
{"angle": "C3-C2-C4", "value_degrees": 113.7}
{"angle": "C2-C4-C5", "value_degrees": 111.2}
{"angle": "C2-C4-C20", "value_degrees": 118.3}
{"angle": "C5-C4-C20", "value_degrees": 112.2}
{"angle": "C4-C5-O6", "value_degrees": 110.9}
{"angle": "C4-C5-C10", "value_degrees": 114.1}
{"angle": "O6-C5-C10", "value_degrees": 104.0}
{"angle": "C5-O6-C7", "value_degrees": 119.7}
{"angle": "O6-C7-C8", "value_degrees": 107.9}
{"angle": "O6-C7-Br9", "value_degrees": 112.3}
{"angle": "C8-C7-Br9", "value_degrees": 108.8}
{"angle": "C5-C10-Br11", "value_degrees": 109.0}

**C[C@@H](Br)Oc1cccc([C@@H](O)c2c[nH]nn2)c1**

{"bond": "C1-C2", "length_angstrom": 1.502}
{"bond": "C2-Br3", "length_angstrom": 1.993}
{"bond": "C2-O4", "length_angstrom": 1.378}
{"bond": "O4-C5", "length_angstrom": 1.376}
{"bond": "C5:C6", "length_angstrom": 1.394}
{"bond": "C6:C7", "length_angstrom": 1.384}
{"bond": "C7:C8", "length_angstrom": 1.395}
{"bond": "C8:C9", "length_angstrom": 1.387}
{"bond": "C9-C10", "length_angstrom": 1.504}
{"bond": "C10-O11", "length_angstrom": 1.423}
{"bond": "C10-C12", "length_angstrom": 1.499}
{"bond": "C12:C13", "length_angstrom": 1.371}
{"bond": "C13:N14", "length_angstrom": 1.350}
{"bond": "N14:N15", "length_angstrom": 1.339}
{"bond": "N15:N16", "length_angstrom": 1.301}
{"bond": "C9:C17", "length_angstrom": 1.397}
{"bond": "C17:C5", "length_angstrom": 1.386}
{"bond": "N16:C12", "length_angstrom": 1.363}
{"bond": "C1-H18", "length_angstrom": 1.086}
{"bond": "C1-H19", "length_angstrom": 1.090}
{"bond": "C1-H20", "length_angstrom": 1.087}
{"bond": "C2-H21", "length_angstrom": 1.087}
{"bond": "C6-H22", "length_angstrom": 1.080}
{"bond": "C7-H23", "length_angstrom": 1.081}
{"bond": "C8-H24", "length_angstrom": 1.081}
{"bond": "C10-H25", "length_angstrom": 1.094}
{"bond": "O11-H26", "length_angstrom": 0.963}
{"bond": "C13-H27", "length_angstrom": 1.074}
{"bond": "N14-H28", "length_angstrom": 1.004}
{"bond": "C17-H29", "length_angstrom": 1.079}

{"angle": "C1-C2-Br3", "value_degrees": 108.8}
{"angle": "C1-C2-O4", "value_degrees": 108.6}
{"angle": "Br3-C2-O4", "value_degrees": 110.6}
{"angle": "C2-O4-C5", "value_degrees": 119.1}
{"angle": "O4-C5-C6", "value_degrees": 114.9}
{"angle": "O4-C5-C17", "value_degrees": 124.3}
{"angle": "C6-C5-C17", "value_degrees": 120.9}
{"angle": "C5-C6-C7", "value_degrees": 119.4}
{"angle": "C6-C7-C8", "value_degrees": 120.4}
{"angle": "C7-C8-C9", "value_degrees": 119.8}
{"angle": "C8-C9-C10", "value_degrees": 121.0}
{"angle": "C8-C9-C17", "value_degrees": 120.3}
{"angle": "C10-C9-C17", "value_degrees": 118.7}
{"angle": "C9-C10-O11", "value_degrees": 108.7}

**C[C@@H](Br)Oc1cccc([C@H](O)c2c[nH]nn2)c1**

{"bond": "C1-C2", "length_angstrom": 1.503}
{"bond": "C2-Br3", "length_angstrom": 1.980}
{"bond": "C2-O4", "length_angstrom": 1.383}
{"bond": "O4-C5", "length_angstrom": 1.373}
{"bond": "C5:C6", "length_angstrom": 1.393}
{"bond": "C6:C7", "length_angstrom": 1.385}
{"bond": "C7:C8", "length_angstrom": 1.393}
{"bond": "C8:C9", "length_angstrom": 1.389}
{"bond": "C9-C10", "length_angstrom": 1.508}
{"bond": "C10-O11", "length_angstrom": 1.414}
{"bond": "C10-C12", "length_angstrom": 1.501}
{"bond": "C12:C13", "length_angstrom": 1.370}
{"bond": "C13:N14", "length_angstrom": 1.352}
{"bond": "N14:N15", "length_angstrom": 1.338}
{"bond": "N15:N16", "length_angstrom": 1.301}
{"bond": "C9:C17", "length_angstrom": 1.394}
{"bond": "C17:C5", "length_angstrom": 1.389}
{"bond": "N16:C12", "length_angstrom": 1.362}
{"bond": "C1-H18", "length_angstrom": 1.087}
{"bond": "C1-H19", "length_angstrom": 1.090}
{"bond": "C1-H20", "length_angstrom": 1.086}
{"bond": "C2-H21", "length_angstrom": 1.088}
{"bond": "C6-H22", "length_angstrom": 1.080}
{"bond": "C7-H23", "length_angstrom": 1.081}
{"bond": "C8-H24", "length_angstrom": 1.082}
{"bond": "C10-H25", "length_angstrom": 1.096}
{"bond": "O11-H26", "length_angstrom": 0.963}
{"bond": "C13-H27", "length_angstrom": 1.074}
{"bond": "N14-H28", "length_angstrom": 1.004}
{"bond": "C17-H29", "length_angstrom": 1.078}

{"angle": "C1-C2-Br3", "value_degrees": 109.0}
{"angle": "C1-C2-O4", "value_degrees": 108.2}
{"angle": "Br3-C2-O4", "value_degrees": 111.0}
{"angle": "C2-O4-C5", "value_degrees": 119.4}
{"angle": "O4-C5-C6", "value_degrees": 114.7}
{"angle": "O4-C5-C17", "value_degrees": 124.4}
{"angle": "C6-C5-C17", "value_degrees": 121.0}
{"angle": "C5-C6-C7", "value_degrees": 119.4}
{"angle": "C6-C7-C8", "value_degrees": 120.3}
{"angle": "C7-C8-C9", "value_degrees": 119.8}
{"angle": "C8-C9-C10", "value_degrees": 119.6}
{"angle": "C8-C9-C17", "value_degrees": 120.5}
{"angle": "C10-C9-C17", "value_degrees": 119.9}
{"angle": "C9-C10-O11", "value_degrees": 109.8}

**C[C@@H](Br)c1cc(S(C)(=O)=O)cnn1**

{"bond": "C1-C2", "length_angstrom": 1.515}
{"bond": "C2-Br3", "length_angstrom": 1.961}
{"bond": "C2-C4", "length_angstrom": 1.498}
{"bond": "C4:C5", "length_angstrom": 1.400}
{"bond": "C5:C6", "length_angstrom": 1.371}
{"bond": "C6-S7", "length_angstrom": 1.772}
{"bond": "S7-C8", "length_angstrom": 1.764}
{"bond": "S7=O9", "length_angstrom": 1.430}
{"bond": "S7=O10", "length_angstrom": 1.431}
{"bond": "C6:C11", "length_angstrom": 1.397}
{"bond": "C11:N12", "length_angstrom": 1.327}
{"bond": "N12:N13", "length_angstrom": 1.336}
{"bond": "N13:C4", "length_angstrom": 1.330}
{"bond": "C1-H14", "length_angstrom": 1.090}
{"bond": "C1-H15", "length_angstrom": 1.087}
{"bond": "C1-H16", "length_angstrom": 1.089}
{"bond": "C2-H17", "length_angstrom": 1.085}
{"bond": "C5-H18", "length_angstrom": 1.081}
{"bond": "C8-H19", "length_angstrom": 1.088}
{"bond": "C8-H20", "length_angstrom": 1.086}
{"bond": "C8-H21", "length_angstrom": 1.086}
{"bond": "C11-H22", "length_angstrom": 1.081}

{"angle": "C1-C2-Br3", "value_degrees": 109.6}
{"angle": "C1-C2-C4", "value_degrees": 113.2}
{"angle": "Br3-C2-C4", "value_degrees": 108.6}
{"angle": "C2-C4-C5", "value_degrees": 121.9}
{"angle": "C2-C4-N13", "value_degrees": 115.2}
{"angle": "C5-C4-N13", "value_degrees": 122.9}
{"angle": "C4-C5-C6", "value_degrees": 116.3}
{"angle": "C5-C6-S7", "value_degrees": 120.6}
{"angle": "C5-C6-C11", "value_degrees": 118.5}
{"angle": "S7-C6-C11", "value_degrees": 120.9}
{"angle": "C6-S7-C8", "value_degrees": 102.8}
{"angle": "C6-S7-O9", "value_degrees": 107.4}
{"angle": "C6-S7-O10", "value_degrees": 107.2}
{"angle": "C8-S7-O9", "value_degrees": 108.3}